## Conformers, calculated (gas phase, atoms numbered as in the SMILES, hydrogens last, from a machine-learned potential, ±0.1 kcal/mol)

### COC(=O)[C@H]1[C@@H](C)NC[C@]1(CC1CCCC1)S(N)(=O)=O

conformer	shape	ΔE (kcal/mol)
1	C1-O2-C3-O4 2°; O2-C3-C5-C6 104°; C9-C10-C11-C12 -168°; C10-C11-C12-C13 179°; C9-C10-S17-N18 71°	0.00
2	C1-O2-C3-O4 -1°; O2-C3-C5-C6 104°; C9-C10-C11-C12 -173°; C10-C11-C12-C13 178°; C9-C10-S17-N18 -43°	0.14
3	C1-O2-C3-O4 3°; O2-C3-C5-C6 105°; C9-C10-C11-C12 -168°; C10-C11-C12-C13 -180°; C9-C10-S17-N18 -167°	0.21
4	C1-O2-C3-O4 -1°; O2-C3-C5-C6 133°; C9-C10-C11-C12 -64°; C10-C11-C12-C13 141°; C9-C10-S17-N18 51°	0.37
5	C1-O2-C3-O4 -1°; O2-C3-C5-C6 104°; C9-C10-C11-C12 49°; C10-C11-C12-C13 162°; C9-C10-S17-N18 -58°	1.72

### COC(=O)[C@H]1[C@@H](C)NC[C@@]1(CC1CCCC1)S(N)(=O)=O

conformer	shape	ΔE (kcal/mol)
1	C1-O2-C3-O4 -6°; O2-C3-C5-C6 124°; C9-C10-C11-C12 -60°; C10-C11-C12-C13 -78°; C9-C10-S17-N18 41°; hydrogen bond N18-H···O4 2.01 Å	0.00
2	C1-O2-C3-O4 3°; O2-C3-C5-C6 66°; C9-C10-C11-C12 67°; C10-C11-C12-C13 177°; C9-C10-S17-N18 -165°; hydrogen bond N18-H···O4 2.03 Å	0.50
3	C1-O2-C3-O4 3°; O2-C3-C5-C6 65°; C9-C10-C11-C12 -73°; C10-C11-C12-C13 159°; C9-C10-S17-N18 -172°; hydrogen bond N18-H···O4 1.92 Å	1.03
4	C1-O2-C3-O4 8°; O2-C3-C5-C6 -28°; C9-C10-C11-C12 -171°; C10-C11-C12-C13 -117°; C9-C10-S17-N18 174°; hydrogen bond N18-H···O4 2.11 Å	2.14
5	C1-O2-C3-O4 8°; O2-C3-C5-C6 -42°; C9-C10-C11-C12 70°; C10-C11-C12-C13 -63°; C9-C10-S17-N18 65°; hydrogen bond N18-H···N8 2.29 Å	2.42

### COC(=O)[C@H]1[C@H](/C=N/O)[C@H]2OCCC[C@@H]2[C@@H]1C(=O)OC

conformer	shape	ΔE (kcal/mol)
1	C1-O2-C3-O4 1°; O2-C3-C5-C6 164°; C5-C6-C7-N8 7°; C7-N8-O9-H27 -180°; C15-C16-C17-O18 -83°; C6 on C10 equatorial; C16 on C15 equatorial	0.00
2	C1-O2-C3-O4 3°; O2-C3-C5-C6 82°; C5-C6-C7-N8 121°; C7-N8-O9-H27 -178°; C15-C16-C17-O18 -86°; C6 on C10 equatorial; C16 on C15 equatorial	0.11
3	C1-O2-C3-O4 3°; O2-C3-C5-C6 77°; C5-C6-C7-N8 122°; C7-N8-O9-H27 -179°; C15-C16-C17-O18 -88°; C6 on C10 equatorial; C16 on C15 equatorial	0.12
4	C1-O2-C3-O4 -1°; O2-C3-C5-C6 161°; C5-C6-C7-N8 6°; C7-N8-O9-H27 -179°; C15-C16-C17-O18 101°; C6 on C10 equatorial; C16 on C15 equatorial	1.08
5	C1-O2-C3-O4 -1°; O2-C3-C5-C6 -66°; C5-C6-C7-N8 118°; C7-N8-O9-H27 180°; C15-C16-C17-O18 -84°; C6 on C10 equatorial; C16 on C15 equatorial	1.49

### COC(=O)[C@H]1[C@H](/C=N/O)[C@@H]2OCCC[C@H]2[C@@H]1C(=O)OC

conformer	shape	ΔE (kcal/mol)
1	C1-O2-C3-O4 1°; O2-C3-C5-C6 83°; C5-C6-C7-N8 0°; C7-N8-O9-H27 180°; C15-C16-C17-O18 11°; C6 on C10 equatorial; C16 on C15 equatorial	0.00
2	C1-O2-C3-O4 1°; O2-C3-C5-C6 -171°; C5-C6-C7-N8 2°; C7-N8-O9-H27 -180°; C15-C16-C17-O18 -87°; C6 on C10 equatorial; C16 on C15 equatorial	0.31
3	C1-O2-C3-O4 0°; O2-C3-C5-C6 78°; C5-C6-C7-N8 -4°; C7-N8-O9-H27 -178°; C15-C16-C17-O18 -145°; C6 on C10 equatorial; C16 on C15 equatorial	0.33
4	C1-O2-C3-O4 2°; O2-C3-C5-C6 74°; C5-C6-C7-N8 120°; C7-N8-O9-H27 -180°; C15-C16-C17-O18 -93°; C6 on C10 equatorial; C16 on C15 equatorial	1.39
5	C1-O2-C3-O4 1°; O2-C3-C5-C6 100°; C5-C6-C7-N8 117°; C7-N8-O9-H27 -178°; C15-C16-C17-O18 2°; C6 on C10 equatorial; C16 on C15 equatorial	1.52